## Calculated heats of reaction (gas phase, 298.15 K, ±0.03 eV)

reaction	type	ΔH (eV)
CC(C)c1ccncc1C(N)=O + chlorine (ClCl) = CC(CCl)c1ccncc1C(N)=O + hydrogen chloride (Cl)	chlorination of a saturated carbon	-1.245
CC(C)c1ccncc1C(N)=O + chlorine (ClCl) = CC(C)c1cc(Cl)ncc1C(N)=O + hydrogen chloride (Cl)	chlorination of the aromatic ring	-1.339
CC(C)c1ccncc1C(N)=O + methane (C) = ethane (CC) + CCc1ccncc1C(N)=O	exchange of groups with methane	0.137
CC(C)c1ccncc1C(N)=O + methane (C) = Cc1cnccc1C(C)C + formamide (NC=O)	exchange of groups with methane	0.310